Proton affinities of O=C1C=CC(=O)C(c2ccc(C(F)(F)F)cc2)=C1, calculated (gas phase, 298.15 K, from a machine-learned potential, ±0.7 kcal/mol):

| ion formed | atom | proton affinity (kcal/mol) |
| --- | --- | --- |
| O=C1C=CC(=[OH+])C=C1c1ccc(C(F)(F)F)cc1 | O | 196.6 |
| O=C1C=CC(=[OH+])C(c2ccc(C(F)(F)F)cc2)=C1 | O | 193.2 |